A molecule relaxed and distorted, computed positions (Å). Atoms in the order of the SMILES, hydrogens last

CC(=O)OC(=O)CC(=O)S

Relaxed:
atom x y z
C1 -2.553 0.214 0.224
C2 -1.321 -0.493 -0.226
O3 -0.922 -0.601 -1.349
O4 -0.681 -1.056 0.857
C5 0.658 -1.364 0.845
O6 1.061 -2.160 1.638
C7 1.569 -0.644 -0.122
C8 1.404 0.862 -0.163
O9 0.582 1.482 0.458
S10 2.589 1.628 -1.246
H11 -3.122 -0.418 0.901
H12 -2.244 1.103 0.772
H13 -3.148 0.493 -0.638
H14 1.410 -1.027 -1.128
H15 2.588 -0.881 0.181
H16 2.132 2.861 -1.003

0.917 eV higher:
atom x y z
C1 -2.538 0.216 0.237
C2 -1.300 -0.496 -0.234
O3 -0.864 -0.594 -1.404
O4 -0.599 -1.115 0.875
C5 0.622 -1.330 0.898
O6 1.068 -2.166 1.694
C7 1.601 -0.681 -0.149
C8 1.437 0.861 -0.131
O9 0.588 1.548 0.466
S10 2.586 1.637 -1.259
H11 -3.089 -0.463 0.895
H12 -2.282 1.174 0.764
H13 -3.152 0.546 -0.596
H14 1.393 -1.030 -1.118
H15 2.601 -0.901 0.185
H16 2.086 2.887 -0.993